Conformers of C=CC/C=C\COC=C, calculated (isolated molecules, atoms numbered as in the SMILES, hydrogens last, ±0.1 kcal/mol):

conformer	shape	ΔE (kcal/mol)
1	C1-C2-C3-C4 9°; C2-C3-C4-C5 -88°; C4-C5-C6-O7 -129°; C5-C6-O7-C8 -177°; C6-O7-C8-C9 -1°	0.00
2	C1-C2-C3-C4 117°; C2-C3-C4-C5 117°; C4-C5-C6-O7 -126°; C5-C6-O7-C8 -179°; C6-O7-C8-C9 0°	0.23
3	C1-C2-C3-C4 -115°; C2-C3-C4-C5 -114°; C4-C5-C6-O7 -123°; C5-C6-O7-C8 -177°; C6-O7-C8-C9 0°	0.26
4	C1-C2-C3-C4 123°; C2-C3-C4-C5 -99°; C4-C5-C6-O7 -125°; C5-C6-O7-C8 -179°; C6-O7-C8-C9 1°	0.52
5	C1-C2-C3-C4 120°; C2-C3-C4-C5 -114°; C4-C5-C6-O7 -132°; C5-C6-O7-C8 -179°; C6-O7-C8-C9 0°	0.58